**Computed bond strengths (gas phase, 298.15 K, machine-learned potential, ±0.5 kcal/mol)**

CCc1nc(Cl)co1

bond: radicals formed; bond dissociation enthalpy (kcal/mol)
- C-C: [CH3] + [CH2]c1nc(Cl)co1; 77.8
- C-H: C[CH]c1nc(Cl)co1 + [H]; 86.4
- C-Cl: CCc1n[c]co1 + [Cl]; 100.0
- C-H: [CH2]Cc1nc(Cl)co1 + [H]; 102.5
- C-C: [CH2]C + Clc1co[c]n1; 113.3
- C-H: CCc1nc(Cl)[c]o1 + [H]; 122.8

CCc1nc(F)co1

- C-C: [CH3] + [CH2]c1nc(F)co1; 77.0
- C-H: C[CH]c1nc(F)co1 + [H]; 86.1
- C-H: [CH2]Cc1nc(F)co1 + [H]; 102.5
- C-C: [CH2]C + Fc1co[c]n1; 113.3
- C-H: CCc1nc(F)[c]o1 + [H]; 123.3
- C-F: CCc1n[c]co1 + [F]; 129.1

CCc1nc(N)co1

- C-C: [CH3] + [CH2]c1nc(N)co1; 75.9
- C-H: C[CH]c1nc(N)co1 + [H]; 85.1
- N-H: CCc1nc([NH])co1 + [H]; 86.6
- C-H: [CH2]Cc1nc(N)co1 + [H]; 102.6
- C-N: CCc1n[c]co1 + [NH2]; 109.5
- C-C: [CH2]C + Nc1co[c]n1; 112.0
- C-H: CCc1nc(N)[c]o1 + [H]; 115.9

CCc1nc(S)co1

- C-C: [CH3] + [CH2]c1nc(S)co1; 77.7
- S-H: CCc1nc([S])co1 + [H]; 78.0
- C-H: C[CH]c1nc(S)co1 + [H]; 86.5
- C-S: CCc1n[c]co1 + [SH]; 93.0
- C-H: [CH2]Cc1nc(S)co1 + [H]; 102.5
- C-C: [CH2]C + Sc1co[c]n1; 112.4
- C-H: CCc1nc(S)[c]o1 + [H]; 122.0

CCc1nc(SC)co1

- C-S: CCc1nc([S])co1 + [CH3]; 65.7
- C-C: [CH3] + [CH2]c1nc(SC)co1; 77.8
- C-H: C[CH]c1nc(SC)co1 + [H]; 87.2
- C-S: CCc1n[c]co1 + C[S]; 92.4
- C-H: [CH2]Sc1coc(CC)n1 + [H]; 95.3
- C-H: [CH2]Cc1nc(SC)co1 + [H]; 102.7
- C-C: [CH2]C + CSc1co[c]n1; 112.1
- C-H: CCc1nc(SC)[c]o1 + [H]; 122.0

CCc1ncco1

- C-C: [CH3] + [CH2]c1ncco1; 78.1
- C-H: C[CH]c1ncco1 + [H]; 87.3
- C-H: [CH2]Cc1ncco1 + [H]; 102.5
- C-C: [CH2]C + [c]1ncco1; 112.3
- C-H: CCc1n[c]co1 + [H]; 118.6
- C-H: CCc1nc[c]o1 + [H]; 121.0